Calculated deprotonation enthalpies (isolated molecules, 298.15 K, from a machine-learned potential, ±1.8 kJ/mol)

**O=CCC=CCO**

{"ion_formed": "O=C[CH-]C=CCO", "atom": "C", "deprotonation_enthalpy_kj_per_mol": 1436}
{"ion_formed": "O=CCC=CC[O-]", "atom": "O", "deprotonation_enthalpy_kj_per_mol": 1542}

**CCC(=O)CSC**

{"ion_formed": "CCC(=O)[CH-]SC", "atom": "C", "deprotonation_enthalpy_kj_per_mol": 1493}
{"ion_formed": "C[CH-]C(=O)CSC", "atom": "C", "deprotonation_enthalpy_kj_per_mol": 1517}

**CS(=O)C1CC1F**

{"ion_formed": "CS(=O)[C-]1CC1F", "atom": "C", "deprotonation_enthalpy_kj_per_mol": 1535}
{"ion_formed": "[CH2-]S(=O)C1CC1F", "atom": "C", "deprotonation_enthalpy_kj_per_mol": 1546}